Acidities, calculated (isolated molecules, 298.15 K, machine-learned potential, ±0.6 kcal/mol):

C#Cc1csc(C)n1:

ion formed: atom, deprotonation enthalpy (kcal/mol)
[C-]#Cc1csc(C)n1: C, 370.6

NC(=O)c1cccc2cc(O)[nH]c12:

NC(=O)c1cccc2cc(O)[n-]c12: N, 332.3
NC(=O)c1cccc2cc([O-])[nH]c12: O, 332.9
[NH-]C(=O)c1cccc2cc(O)[nH]c12: N, 348.8

CP(CNO)c1cnon1:

CP(CN[O-])c1cnon1: O, 357.0
CP(C[N-]O)c1cnon1: N, 368.7

CP(C)C1(C=O)CN(B(O)O)CC1C=O:

CP(C)C1(C=O)CN(B([O-])O)CC1C=O: O, 348.3
CP(C)C1(C=O)CN(B(O)O)C[C-]1C=O: C, 348.4

NC(=O)c1cnccc1C(F)(F)F:

[NH-]C(=O)c1cnccc1C(F)(F)F: N, 346.2

COC(=O)c1cccc2cc(C(=O)O)[nH]c12:

COC(=O)c1cccc2cc(C(=O)[O-])[nH]c12: O, 333.0
COC(=O)c1cccc2cc(C(=O)O)[n-]c12: N, 337.0